Calculated forces (±0.009 eV/Å), one bond to hydrogen stretched or pressed. Atoms in the order of the SMILES, hydrogens last

| molecule | bond | relaxed length (Å) | length (Å) | force on H, away from its neighbour (eV/Å) | energy above the relaxed shape (eV) |
| --- | --- | --- | --- | --- | --- |
| C#C/C=C/C=N\c1ccccc1 | C10–H19 | 1.080 | 1.404 | -4.779 | 1.042 |